Enthalpies of homolysis of CC(C)(C)N1CC1c1ccc([N+](=O)[O-])cc1 (computed, gas phase, 298.15 K, machine-learned potential, ±0.6 kcal/mol)

| bond | radicals formed | enthalpy of homolysis (kcal/mol) |
| --- | --- | --- |
| C-C | methyl radical, [CH3] + C[C](C)N1CC1c1ccc([N+](=O)[O-])cc1 | 82.8 |
| C-N | tert-butyl radical, C[C](C)C + O=[N+]([O-])c1ccc(C2C[N]2)cc1 | 79.6 |
| C-C | CC(C)(C)N1[CH]C1 + O=[N+]([O-])c1cc[c]cc1 | 110.8 |
| C-H | [CH2]C(C)(C)N1CC1c1ccc([N+](=O)[O-])cc1 + hydrogen atom, [H] | 101.3 |
| C-H | CC(C)(C)N1[CH]C1c1ccc([N+](=O)[O-])cc1 + hydrogen atom, [H] | 103.9 |
| C-H | CC(C)(C)N1C[C]1c1ccc([N+](=O)[O-])cc1 + hydrogen atom, [H] | 93.7 |
| C-H | CC(C)(C)N1CC1c1[c]cc([N+](=O)[O-])cc1 + hydrogen atom, [H] | 113.4 |
| C-H | CC(C)(C)N1CC1c1c[c]c([N+](=O)[O-])cc1 + hydrogen atom, [H] | 115.2 |
| C-N | CC(C)(C)N1CC1c1cc[c]cc1 + O=[N+][O-] | 74.7 |